# Enthalpies of homolysis of FC(F)(F)C1C=C1, computed (isolated molecules, 298.15 K, ±0.019 eV)

bond	radicals formed	enthalpy of homolysis (eV)
C-F	fluorine atom ([F]) + F[C](F)C1C=C1	5.488
C-H	FC(F)(F)C1[C]=C1 + hydrogen atom ([H])	4.875
C-C	F[C](F)F + [CH]1C=C1	4.434
C-H	FC(F)(F)[C]1C=C1 + hydrogen atom ([H])	4.429